## Calculated vibrations (isolated molecules, harmonic)

### CCOc1cc(C=O)c(OC)c(OC(F)(F)F)c1, C11H11F3O4

Harmonic vibrations (cm^-1): 14, 48, 62, 80, 91, 95, 110, 128, 132, 153, 195, 207, 234, 243, 258, 264, 308, 327, 356, 432, 444, 470, 517, 533, 540, 617, 624, 640, 646, 711, 749, 764, 806, 835, 879, 882, 888, 921, 1021, 1032, 1042, 1050, 1092, 1150, 1182, 1189, 1195, 1214, 1217, 1241, 1260, 1275, 1302, 1312, 1313, 1383, 1405, 1416, 1435, 1475, 1482, 1495, 1501, 1510, 1515, 1526, 1537, 1637, 1661, 1742, 3011, 3022, 3031, 3054, 3067, 3112, 3136, 3142, 3160, 3228, 3239
Zero-point energy: 133.3 kcal/mol
Entropy at 298.15 K (vibrations below 60 cm^-1 counted as 60): 569.0 J/(mol K)
Rotational constants (GHz): 0.471, 0.304, 0.194

### COCC#CC(C)(C)C, C8H14O

Harmonic vibrations (cm^-1): 10, 61, 89, 132, 170, 226, 235, 282, 284, 291, 329, 355, 360, 389, 524, 540, 564, 683, 851, 944, 951, 952, 969, 1028, 1057, 1059, 1071, 1157, 1187, 1223, 1248, 1249, 1306, 1317, 1393, 1399, 1400, 1429, 1477, 1483, 1492, 1493, 1493, 1499, 1507, 1507, 1519, 1525, 2300, 2997, 3000, 3032, 3033, 3037, 3065, 3105, 3111, 3112, 3117, 3120, 3124, 3126, 3145
Zero-point energy: 127.4 kcal/mol
Entropy at 298.15 K (vibrations below 60 cm^-1 counted as 60): 436.3 J/(mol K)
Rotational constants (GHz): 3.087, 0.706, 0.670

### COc1ccc([C@@H]2CC[C@H](OC)C2=O)cc1, C13H16O3

Harmonic vibrations (cm^-1): 24, 38, 60, 95, 108, 121, 165, 179, 201, 230, 256, 267, 313, 329, 377, 410, 425, 447, 507, 522, 552, 588, 632, 647, 673, 738, 781, 820, 839, 842, 850, 894, 922, 942, 958, 983, 993, 1031, 1044, 1084, 1089, 1126, 1133, 1156, 1182, 1183, 1194, 1198, 1205, 1213, 1218, 1237, 1271, 1288, 1300, 1314, 1337, 1339, 1345, 1368, 1375, 1455, 1479, 1482, 1482, 1500, 1505, 1506, 1518, 1519, 1555, 1630, 1666, 1794, 3014, 3021, 3031, 3043, 3056, 3074, 3085, 3088, 3120, 3128, 3146, 3158, 3166, 3176, 3204, 3219
Zero-point energy: 168.4 kcal/mol
Entropy at 298.15 K (vibrations below 60 cm^-1 counted as 60): 514.0 J/(mol K)
Rotational constants (GHz): 1.210, 0.270, 0.254

### CSc1cccc(C(=O)CN)c1, C9H11NOS

Harmonic vibrations (cm^-1): 36, 51, 75, 111, 132, 173, 203, 204, 253, 292, 319, 359, 414, 422, 483, 497, 600, 661, 698, 724, 754, 792, 811, 903, 914, 942, 946, 976, 988, 995, 1012, 1034, 1112, 1122, 1159, 1174, 1193, 1248, 1306, 1345, 1361, 1378, 1400, 1457, 1470, 1477, 1492, 1508, 1624, 1632, 1680, 1745, 3040, 3049, 3084, 3140, 3152, 3180, 3197, 3212, 3221, 3505, 3579
Zero-point energy: 115.8 kcal/mol
Entropy at 298.15 K (vibrations below 60 cm^-1 counted as 60): 464.7 J/(mol K)
Rotational constants (GHz): 1.597, 0.439, 0.347

### C=C(C)COC(=O)OCCl, C6H9ClO3

Harmonic vibrations (cm^-1): 27, 44, 79, 81, 123, 163, 192, 242, 338, 349, 395, 432, 498, 586, 706, 735, 754, 805, 852, 933, 953, 981, 998, 1023, 1039, 1065, 1087, 1159, 1267, 1297, 1305, 1331, 1381, 1411, 1424, 1461, 1486, 1488, 1504, 1511, 1714, 1819, 3037, 3060, 3104, 3124, 3127, 3138, 3148, 3211, 3239
Zero-point energy: 93.2 kcal/mol
Entropy at 298.15 K (vibrations below 60 cm^-1 counted as 60): 442.5 J/(mol K)
Rotational constants (GHz): 3.060, 0.440, 0.418